# Calculated proton affinities (gas phase, 298.15 K, ±0.019 eV)

## C=C(C)C=CC=O

| ion formed | atom | proton affinity (eV) |
| --- | --- | --- |
| C=C(C)C=CC=[OH+] | O | 8.841 |

## C=C(C)C=CS

| ion formed | atom | proton affinity (eV) |
| --- | --- | --- |
| C=C(C)C=C[SH2+] | S | 8.227 |